Computed isomers of C12H22N2S (gas phase, 298.15 K, machine-learned potential, ±0.011 eV):

| isomer | enthalpy above the lowest of these (eV) |
| --- | --- |
| CC(C)[C@@H]1CCC[C@H]1/N=N/[C@@H]1CCCS1 | 0.000 |
| CC(C)[C@@H]1CCC[C@@H]1/N=N/[C@H]1CCCS1 | 0.014 |
| CC(C)[C@@H]1CCC[C@H]1/N=N/[C@H]1CCCS1 | 0.043 |